A relaxed molecule, calculated positions (bohr). Atoms in no particular order

O1: at (-1.694, 5.440, -2.151)
O2: at (0.384, 2.074, -3.676)
S3: at (-4.254, -3.428, -1.865)
C4: at (4.239, -3.124, 2.885)
H5: at (-2.918, 2.255, 1.224)
H6: at (4.744, -5.078, 2.494)
C7: at (1.868, -2.467, 1.656)
H8: at (-0.529, 6.262, -3.289)
H9: at (4.077, -2.890, 4.922)
H10: at (-4.927, 1.743, -1.389)
C11: at (-2.395, -1.314, -0.622)
C12: at (-3.018, 1.463, -0.678)
C13: at (-0.100, -1.968, 0.602)
C14: at (-1.226, 2.940, -2.334)
H15: at (5.755, -1.905, 2.217)

Bonds of each atom but hydrogen, with their lengths:
O1: H8 1.824, C14 2.550
O2: C14 2.268
S3: C11 3.077
C4: H6 2.056, C7 2.750, H9 2.057, H15 2.057
C7: C4 2.750, C13 2.288
C11: S3 3.077, C12 2.847, C13 2.682
C12: H5 2.063, H10 2.056, C11 2.847, C14 2.852
C13: C7 2.288, C11 2.682
C14: O1 2.550, O2 2.268, C12 2.852

Double bonds: O2=C14, S3=C11
Triple bond: C7#C13

SMILES: CC#CC(=S)CC(=O)O

Atoms in the order of the SMILES: C4, C7, C13, C11, S3, C12, C14, O2, O1